# Effects of one substituent, computed (gas phase, 298.15 K, ±0.5 kcal/mol)

## Bond dissociation enthalpy

substituent,molecule,product,bond dissociation enthalpy (kcal/mol)
cyclopropyl,O=C(CC1CC1)C(O)[N+](=O)[O-],O=C([CH][N+](=O)[O-])CC1CC1 + [OH],95.9
formyl,O=CCC(=O)C(O)[N+](=O)[O-],O=CCC(=O)[CH][N+](=O)[O-] + [OH],93.8
H,CC(=O)C(O)[N+](=O)[O-],CC(=O)[CH][N+](=O)[O-] + [OH],94.9
phenyl,O=C(Cc1ccccc1)C(O)[N+](=O)[O-],O=C([CH][N+](=O)[O-])Cc1ccccc1 + [OH],95.3
propynyl,CC#CCC(=O)C(O)[N+](=O)[O-],CC#CCC(=O)[CH][N+](=O)[O-] + [OH],94.3
cyano,N#CCC(=O)C(O)[N+](=O)[O-],N#CCC(=O)[CH][N+](=O)[O-] + [OH],94.2

substituent,molecule,product,bond dissociation enthalpy (kcal/mol)
vinyl,C=CCC(=O)c1cccc(NC(C)=O)c1,C=CCC(=O)c1[c]ccc(NC(C)=O)c1 + [H],112.5
tert-butyl,CC(=O)Nc1cccc(C(=O)CC(C)(C)C)c1,CC(=O)Nc1cc[c]c(C(=O)CC(C)(C)C)c1 + [H],111.9
ethynyl,C#CCC(=O)c1cccc(NC(C)=O)c1,C#CCC(=O)c1[c]ccc(NC(C)=O)c1 + [H],113.0
amino,CC(=O)Nc1cccc(C(=O)CN)c1,CC(=O)Nc1cc[c]c(C(=O)CN)c1 + [H],112.4
dimethylamino,CC(=O)Nc1cccc(C(=O)CN(C)C)c1,CC(=O)Nc1cc[c]c(C(=O)CN(C)C)c1 + [H],112.5
nitro,CC(=O)Nc1cccc(C(=O)C[N+](=O)[O-])c1,CC(=O)Nc1cc[c]c(C(=O)C[N+](=O)[O-])c1 + [H],112.9
cyclopropyl,CC(=O)Nc1cccc(C(=O)CC2CC2)c1,CC(=O)Nc1cc[c]c(C(=O)CC2CC2)c1 + [H],112.7
acetamido,CC(=O)NCC(=O)c1cccc(NC(C)=O)c1,CC(=O)NCC(=O)c1[c]ccc(NC(C)=O)c1 + [H],113.0
acetyl,CC(=O)CC(=O)c1cccc(NC(C)=O)c1,CC(=O)CC(=O)c1[c]ccc(NC(C)=O)c1 + [H],113.8
carboxy,CC(=O)Nc1cccc(C(=O)CC(=O)O)c1,CC(=O)Nc1cc[c]c(C(=O)CC(=O)O)c1 + [H],112.9
trifluoromethyl,CC(=O)Nc1cccc(C(=O)CC(F)(F)F)c1,CC(=O)Nc1cc[c]c(C(=O)CC(F)(F)F)c1 + [H],112.6
methylsulfonyl,CC(=O)Nc1cccc(C(=O)CS(C)(=O)=O)c1,CC(=O)Nc1cc[c]c(C(=O)CS(C)(=O)=O)c1 + [H],113.1

## Proton affinity

substituent,molecule,product,proton affinity (kcal/mol)
ethynyl,C#CCOP(=O)(O)OP(=O)(O)O,C#CCOP(=O)(O)[OH+]P(=O)(O)O,172.3
methylsulfonyl,CS(=O)(=O)COP(=O)(O)OP(=O)(O)O,CS(=O)(=O)COP(=O)(O)[OH+]P(=O)(O)O,167.7
phenoxy,O=P(O)(O)OP(=O)(O)OCOc1ccccc1,O=P(O)(O)[OH+]P(=O)(O)OCOc1ccccc1,177.9
cyano,N#CCOP(=O)(O)OP(=O)(O)O,N#CCOP(=O)(O)[OH+]P(=O)(O)O,167.1
propynyl,CC#CCOP(=O)(O)OP(=O)(O)O,CC#CCOP(=O)(O)[OH+]P(=O)(O)O,173.5
fluoro,O=P(O)(O)OP(=O)(O)OCF,O=P(O)(O)[OH+]P(=O)(O)OCF,166.1
4-methoxyphenyl,COc1ccc(COP(=O)(O)OP(=O)(O)O)cc1,COc1ccc(COP(=O)(O)[OH+]P(=O)(O)O)cc1,179.0
methoxy,COCOP(=O)(O)OP(=O)(O)O,COCOP(=O)(O)[OH+]P(=O)(O)O,169.5
silyl,O=P(O)(O)OP(=O)(O)OC[SiH3],O=P(O)(O)[OH+]P(=O)(O)OC[SiH3],167.1
H,COP(=O)(O)OP(=O)(O)O,COP(=O)(O)[OH+]P(=O)(O)O,165.8
tert-butyl,CC(C)(C)COP(=O)(O)OP(=O)(O)O,CC(C)(C)COP(=O)(O)[OH+]P(=O)(O)O,170.0
isopropyl,CC(C)COP(=O)(O)OP(=O)(O)O,CC(C)COP(=O)(O)[OH+]P(=O)(O)O,168.4